Electron affinities of radicals, computed (gas phase, 298.15 K, ±0.5 kcal/mol)

radical	anion	electron affinity (kcal/mol)
[NH]C(CCO)C[N+](=O)[O-]	[NH-]C(CCO)C[N+](=O)[O-]	51.1
NC(CC[O])C[N+](=O)[O-]	NC(CC[O-])C[N+](=O)[O-]	58.7